# Computed proton affinities (gas phase, 298.15 K, ±1.9 kJ/mol)

## N#CCn1cccc1

ion formed: atom; proton affinity (kJ/mol)
- [NH+]#CCn1cccc1: N; 773.6

## NC(=O)n1cccc1

- NC(=[OH+])n1cccc1: O; 852.8